Computed tautomers (isolated molecules, 298.15 K, machine-learned potential, ±0.5 kcal/mol):

tautomer A,tautomer B,ΔH (A to B) (kcal/mol),ΔG (A to B) (kcal/mol),B at equilibrium (%)
NC(=O)c1cccc(N=CCO)c1,NC(=O)c1cccc(NCC=O)c1,-4.8,-4.9,>99
N=C(O)c1cccc(N=CCO)c1,NC(=O)c1cccc(NCC=O)c1,-16.4,-16.8,>99
N=C(O)c1cccc(NC=CO)c1,NC(=O)c1cccc(NCC=O)c1,-18.1,-17.5,>99
N=C(O)c1cccc(NCC=O)c1,NC(=O)c1cccc(NCC=O)c1,-11.7,-12.0,>99
N=C(O)c1cccc(NCCO)c1,NC(=O)c1cccc(NCCO)c1,-11.6,-11.8,>99
N=C(O)c1cccc(NCCl)c1,NC(=O)c1cccc(NCCl)c1,-13.7,-13.9,>99
N=C(O)c1cccc(NCF)c1,NC(=O)c1cccc(NCF)c1,-11.5,-11.8,>99
N=C(O)c1cccc(NCO)c1,NC(=O)c1cccc(NCO)c1,-12.1,-12.4,>99
N=C(O)c1cccc(NCS)c1,NC(=O)c1cccc(NCS)c1,-12.0,-12.3,>99
NCCN=C1CC=CC(=O)C1,NCCNc1cccc(O)c1,-18.9,-18.4,>99
NCCN=C1C=CCC(O)=C1,NCCNc1cccc(O)c1,-20.8,-20.6,>99
NCCN=C1C=CC=C(O)C1,NCCNc1cccc(O)c1,-22.6,-22.4,>99
NCCN=C1C=C(O)C=CC1,NCCNc1cccc(O)c1,-22.6,-22.3,>99
N=C(O)c1cccc(NCN)c1,NCNc1cccc(C(N)=O)c1,-11.8,-12.1,>99